# Calculated reaction thermochemistry (isolated molecules, 298.15 K, ±0.7 kcal/mol)

{"reaction": "O=CCOB(O)O + methanol, CO = COC(O)COB(O)O", "heat_of_reaction_kcal_per_mol": -14.6, "delta_g_kcal_per_mol": -1.2}
{"reaction": "O=CCOB(O)O + hydroxylamine, NO = ON=CCOB(O)O + water, O", "heat_of_reaction_kcal_per_mol": -13.4, "delta_g_kcal_per_mol": -11.9}
{"reaction": "O=CCOB(O)O + hydrogen, [H][H] = OCCOB(O)O", "heat_of_reaction_kcal_per_mol": -20.1, "delta_g_kcal_per_mol": -11.1}
{"reaction": "O=CCOB(O)O + water, O = OB(O)OCC(O)O", "heat_of_reaction_kcal_per_mol": -8.3, "delta_g_kcal_per_mol": 3.4}
{"reaction": "c1cc2n[nH]cc2nn1 + chlorine, ClCl = Clc1[nH]nc2ccnnc12 + hydrogen chloride, Cl", "heat_of_reaction_kcal_per_mol": -24.7, "delta_g_kcal_per_mol": -24.3}
{"reaction": "c1cc2n[nH]cc2nn1 + nitric acid, O[N+](=O)[O-] = O=[N+]([O-])c1[nH]nc2ccnnc12 + water, O", "heat_of_reaction_kcal_per_mol": -21.3, "delta_g_kcal_per_mol": -20.1}
{"reaction": "c1cc2n[nH]cc2nn1 + chlorine, ClCl = Clc1cnnc2c[nH]nc12 + hydrogen chloride, Cl", "heat_of_reaction_kcal_per_mol": -27.6, "delta_g_kcal_per_mol": -27.2}
{"reaction": "c1cc2n[nH]cc2nn1 + nitric acid, O[N+](=O)[O-] = O=[N+]([O-])c1cc2n[nH]cc2nn1 + water, O", "heat_of_reaction_kcal_per_mol": -25.7, "delta_g_kcal_per_mol": -24.4}
{"reaction": "COC(=O)c1nc(CO)cs1 + nitric acid, O[N+](=O)[O-] = COC(=O)c1nc(CO)c([N+](=O)[O-])s1 + water, O", "heat_of_reaction_kcal_per_mol": -22.7, "delta_g_kcal_per_mol": -20.7}
{"reaction": "COC(=O)c1nc(CO)cs1 + chlorine, ClCl = COC(=O)c1nc(C(O)Cl)cs1 + hydrogen chloride, Cl", "heat_of_reaction_kcal_per_mol": -32.8, "delta_g_kcal_per_mol": -31.8}
{"reaction": "COC(=O)c1nc(CO)cs1 + water, O = methanol, CO + O=C(O)c1nc(CO)cs1", "heat_of_reaction_kcal_per_mol": 3.9, "delta_g_kcal_per_mol": 2.8}
{"reaction": "COC(=O)c1nc(CO)cs1 + chlorine, ClCl = O=C(OCCl)c1nc(CO)cs1 + hydrogen chloride, Cl", "heat_of_reaction_kcal_per_mol": -27.5, "delta_g_kcal_per_mol": -26.6}
{"reaction": "CC(=O)CNS(=O)(=O)c1cccc(F)c1 + chlorine, ClCl = CC(=O)CNS(=O)(=O)c1cccc(F)c1Cl + hydrogen chloride, Cl", "heat_of_reaction_kcal_per_mol": -23.6, "delta_g_kcal_per_mol": -23.0}
{"reaction": "CC(=O)CNS(=O)(=O)c1cccc(F)c1 + methylamine, CN = CN=C(C)CNS(=O)(=O)c1cccc(F)c1 + water, O", "heat_of_reaction_kcal_per_mol": -2.3, "delta_g_kcal_per_mol": -1.2}
{"reaction": "CC(=O)CNS(=O)(=O)c1cccc(F)c1 + chlorine, ClCl = O=C(CCl)CNS(=O)(=O)c1cccc(F)c1 + hydrogen chloride, Cl", "heat_of_reaction_kcal_per_mol": -23.5, "delta_g_kcal_per_mol": -22.7}
{"reaction": "CC(=O)CNS(=O)(=O)c1cccc(F)c1 + hydrogen cyanide, C#N = CC(O)(C#N)CNS(=O)(=O)c1cccc(F)c1", "heat_of_reaction_kcal_per_mol": -10.6, "delta_g_kcal_per_mol": 1.2}